Deprotonation enthalpies (computed, isolated molecules, 298.15 K, ±0.5 kcal/mol)

N#CCC1C=CCCC1C(=O)O:

{"ion_formed": "N#CCC1C=CCCC1C(=O)[O-]", "atom": "O", "deprotonation_enthalpy_kcal_per_mol": 333.8}
{"ion_formed": "N#CCC1C=CCC[C-]1C(=O)O", "atom": "C", "deprotonation_enthalpy_kcal_per_mol": 355.7}
{"ion_formed": "N#C[CH-]C1C=CCCC1C(=O)O", "atom": "C", "deprotonation_enthalpy_kcal_per_mol": 363.7}

CC(=O)NCC(=O)CO:

{"ion_formed": "CC(=O)[N-]CC(=O)CO", "atom": "N", "deprotonation_enthalpy_kcal_per_mol": 343.1}
{"ion_formed": "CC(=O)N[CH-]C(=O)CO", "atom": "C", "deprotonation_enthalpy_kcal_per_mol": 344.9}
{"ion_formed": "CC(=O)NCC(=O)[CH-]O", "atom": "C", "deprotonation_enthalpy_kcal_per_mol": 349.8}
{"ion_formed": "[CH2-]C(=O)NCC(=O)CO", "atom": "C", "deprotonation_enthalpy_kcal_per_mol": 360.4}

Fc1nn[nH]n1:

{"ion_formed": "Fc1nn[n-]n1", "atom": "N", "deprotonation_enthalpy_kcal_per_mol": 324.4}

COC1CC(NC(C)=O)C(=O)O1:

{"ion_formed": "COC1CC([N-]C(C)=O)C(=O)O1", "atom": "N", "deprotonation_enthalpy_kcal_per_mol": 349.5}
{"ion_formed": "COC1C[C-](NC(C)=O)C(=O)O1", "atom": "C", "deprotonation_enthalpy_kcal_per_mol": 355.8}
{"ion_formed": "[CH2-]C(=O)NC1CC(OC)OC1=O", "atom": "C", "deprotonation_enthalpy_kcal_per_mol": 369.5}